## Calculated interaction energies of C=C(Br)[C@@H]1CO1 and CC(C)=O, Br···C (isolated molecules, molecules kept rigid in the shapes that they have in contact, zero with the same shapes far apart, from a machine-learned potential, ±0.1 kcal/mol)

distance (Å): energy (kcal/mol)
3.44: -3.2
3.64: -4.3
3.84: -4.5
4.04: -4.4
4.24: -4.0
4.54: -3.3
4.84: -2.6
5.34: -1.7
5.84: -1.2
6.84: -0.5
7.84: -0.3
9.84: -0.1